## Conformers (calculated, isolated molecules, atoms numbered as in the SMILES, hydrogens last, ±0.4 kJ/mol)

### CO[C@@H]1CCCC[C@@H](NC(=O)[C@H]2CCCSC2)[C@@H](CN)N1

conformer: shape | energy above the lowest (kJ/mol)
1: C1-O2-C3-C4 -166°; C7-C8-N9-C10 -128°; C8-N9-C10-O11 2°; N9-C10-C12-C13 -70°; C8-C18-C19-N20 -55°; hydrogen bond N20-H···O11 2.19 Å | 0.0
2: C1-O2-C3-C4 -165°; C7-C8-N9-C10 -132°; C8-N9-C10-O11 11°; N9-C10-C12-C13 17°; C8-C18-C19-N20 -54°; hydrogen bond N20-H···O11 2.25 Å | 11.3
3: C1-O2-C3-C4 -75°; C7-C8-N9-C10 -76°; C8-N9-C10-O11 -7°; N9-C10-C12-C13 -79°; C8-C18-C19-N20 -62° | 14.1
4: C1-O2-C3-C4 -68°; C7-C8-N9-C10 -65°; C8-N9-C10-O11 -9°; N9-C10-C12-C13 143°; C8-C18-C19-N20 75° | 19.0
5: C1-O2-C3-C4 -64°; C7-C8-N9-C10 -126°; C8-N9-C10-O11 -7°; N9-C10-C12-C13 113°; C8-C18-C19-N20 -66°; C10 on C12 equatorial; hydrogen bond N20-H···O11 2.07 Å | 19.8

### CO[C@@H]1CCCC[C@@H]1B(O)O

1: C1-O2-C3-C4 -65°; C7-C8-B9-O10 -92°; C8-B9-O10-H25 -1°; C8-B9-O11-H26 -177°; O2 on C3 axial; B9 on C8 equatorial; hydrogen bond O10-H···O2 1.88 Å | 0.0
2: C1-O2-C3-C4 -64°; C7-C8-B9-O10 85°; C8-B9-O10-H25 3°; C8-B9-O11-H26 0°; O2 on C3 axial; B9 on C8 equatorial; hydrogen bond O11-H···O2 1.89 Å | 11.2
3: C1-O2-C3-C4 -77°; C7-C8-B9-O10 7°; C8-B9-O10-H25 180°; C8-B9-O11-H26 179°; O2 on C3 axial; B9 on C8 equatorial | 24.9
4: C1-O2-C3-C4 52°; C7-C8-B9-O10 159°; C8-B9-O10-H25 174°; C8-B9-O11-H26 -178°; O2 on C3 axial; B9 on C8 equatorial | 48.3